# Reaction thermochemistry (computed, isolated molecules, 298.15 K, machine-learned potential, ±0.8 kcal/mol)

reaction	reaction enthalpy (kcal/mol)
OCN1CCC(Cc2ccccc2)C1 + ClCl → OCN1CCC(Cc2cccc(Cl)c2)C1 + Cl	-29.7
OCN1CCC(Cc2ccccc2)C1 + ClCl → OC(Cl)N1CCC(Cc2ccccc2)C1 + Cl	-34.6